## Bonds broken and formed (computed, gas phase, 298.15 K, bond dissociation enthalpies in kJ/mol, ±2 kJ/mol)

CCc1cccnc1S(C)(=O)=O + hydrogen peroxide (OO) -> CC(O)c1cccnc1S(C)(=O)=O + water (O): ΔH -273.7 kJ/mol
  broken: C-H in CCc1cccnc1S(C)(=O)=O 370.4, O-O in hydrogen peroxide (OO) 209.5
  formed: C-O in CC(O)c1cccnc1S(C)(=O)=O 357.2, H-O in water (O) 496.4

CCc1cccnc1[N+](=O)[O-] + chloromethane (CCl) -> nitromethane (C[N+](=O)[O-]) + CCc1cccnc1Cl: ΔH -20.4 kJ/mol
  broken: N-C in CCc1cccnc1[N+](=O)[O-] 272.4, C-Cl in chloromethane (CCl) 349.7
  formed: N-C in nitromethane (C[N+](=O)[O-]) 253.2, C-Cl in CCc1cccnc1Cl 389.3

CCc1ncccc1C + hydrogen chloride (Cl) -> chloromethane (CCl) + Cc1cccnc1C: ΔH 28.7 kJ/mol
  broken: C-C in CCc1ncccc1C 327.2, Cl-H in hydrogen chloride (Cl) 431.1
  formed: C-Cl in chloromethane (CCl) 349.7, C-H in Cc1cccnc1C 379.9

CCc1ncccc1Cc1ccccc1 + hydrogen peroxide (OO) -> OCc1ncccc1Cc1ccccc1 + methanol (CO): ΔH -200.0 kJ/mol
  broken: C-C in CCc1ncccc1Cc1ccccc1 331.5, O-O in hydrogen peroxide (OO) 209.5
  formed: C-O in OCc1ncccc1Cc1ccccc1 356.9, C-O in methanol (CO) 384.1